Computed electron affinities of radicals (gas phase, 298.15 K, ±0.6 kcal/mol):

| radical | anion | electron affinity (kcal/mol) |
| --- | --- | --- |
| C[C](CCc1ccccc1)C(N)=O | C[C-](CCc1ccccc1)C(N)=O | 32.5 |
| CC(CCc1ccccc1)C([NH])=O | CC(CCc1ccccc1)C([NH-])=O | 69.6 |